Conformers of N[C@@H]1N[C@@H]1S, calculated (gas phase, atoms numbered as in the SMILES, hydrogens last, machine-learned potential, ±0.4 kJ/mol):

conformer: shape, relative energy (kJ/mol)
1: H6-N1-C2-N3 -82°; N3-C4-S5-H11 -60°, 0.00
2: H6-N1-C2-N3 -180°; N3-C4-S5-H11 69°, 2.52
3: H6-N1-C2-N3 -174°; N3-C4-S5-H11 -149°, 5.51